# Bond dissociation enthalpies of COC=COC(C)=O, computed (gas phase, 298.15 K, from a machine-learned potential, ±0.02 eV)

bond: radicals formed | bond dissociation enthalpy (eV)
C-O: methyl radical, [CH3] + CC(=O)OC=C[O] | 2.477
C-O: COC=C[O] + acetyl radical, C[C]=O | 2.936
C-C: COC=CO[C]=O + methyl radical, [CH3] | 4.137
C-O: [CH]=COC + CC([O])=O | 4.220
C-H: [CH2]OC=COC(C)=O + hydrogen atom, [H] | 4.233
C-H: [CH2]C(=O)OC=COC + hydrogen atom, [H] | 4.258
C-O: methoxy radical, C[O] + [CH]=COC(C)=O | 4.309
C-H: CO[C]=COC(C)=O + hydrogen atom, [H] | 4.791
C-H: COC=[C]OC(C)=O + hydrogen atom, [H] | 4.903